Bonds broken and formed (computed, isolated molecules, 298.15 K, bond dissociation enthalpies in kJ/mol, ±2 kJ/mol)

COc1cc(N)ccc1C=O + C -> CNc1ccc(C=O)c(OC)c1 + [H][H]
Broken: N-H in COc1cc(N)ccc1C=O 383.5, C-H in C 438.0
Formed: N-C in CNc1ccc(C=O)c(OC)c1 306.6, H-H in [H][H] 435.4
ΔH = 821.5 - 742.0 = 79.5 kJ/mol

COc1cc(OC(C)=O)ccc1OC(C)=O + Cl -> CC(=O)Oc1ccc(OC(C)=O)c(Cl)c1 + CO
Broken: C-O in COc1cc(OC(C)=O)ccc1OC(C)=O 428.0, Cl-H in Cl 431.1
Formed: C-Cl in CC(=O)Oc1ccc(OC(C)=O)c(Cl)c1 404.2, O-H in CO 438.1
ΔH = 859.1 - 842.3 = 16.8 kJ/mol

COc1cc(SC)ccc1Cl + N -> CSc1ccc(Cl)c(N)c1 + CO
Broken: C-O in COc1cc(SC)ccc1Cl 426.1, N-H in N 448.6
Formed: C-N in CSc1ccc(Cl)c(N)c1 451.4, O-H in CO 438.1
ΔH = 874.7 - 889.5 = -14.8 kJ/mol

COc1ccc([N+](=O)[O-])c(N(C)C)c1 + O -> CO + CNc1cc(OC)ccc1[N+](=O)[O-]
Broken: C-N in COc1ccc([N+](=O)[O-])c(N(C)C)c1 299.6, O-H in O 496.4
Formed: C-O in CO 384.1, N-H in CNc1cc(OC)ccc1[N+](=O)[O-] 412.4
ΔH = 796.0 - 796.5 = -0.5 kJ/mol